# Calculated bond dissociation enthalpy by substituent (isolated molecules, 298.15 K, ±0.02 eV)

substituent	molecule	product	bond dissociation enthalpy (eV)
amino	NC(O)C(=O)OCC(=O)O	N[CH]C(=O)OCC(=O)O + [OH]	3.433
dimethylamino	CN(C)C(O)C(=O)OCC(=O)O	CN(C)[CH]C(=O)OCC(=O)O + [OH]	3.503
acetamido	CC(=O)NC(O)C(=O)OCC(=O)O	CC(=O)N[CH]C(=O)OCC(=O)O + [OH]	3.545
hydroxy	O=C(O)COC(=O)C(O)O	O=C(O)COC(=O)[CH]O + [OH]	3.660
carbamoyl	NC(=O)C(O)C(=O)OCC(=O)O	NC(=O)[CH]C(=O)OCC(=O)O + [OH]	3.869
methoxy	COC(O)C(=O)OCC(=O)O	CO[CH]C(=O)OCC(=O)O + [OH]	3.904
methoxycarbonyl	COC(=O)C(O)C(=O)OCC(=O)O	COC(=O)[CH]C(=O)OCC(=O)O + [OH]	3.924
H	O=C(O)COC(=O)CO	[CH2]C(=O)OCC(=O)O + [OH]	3.932
isopropyl	CC(C)C(O)C(=O)OCC(=O)O	CC(C)[CH]C(=O)OCC(=O)O + [OH]	3.934
methylsulfonyl	CS(=O)(=O)C(O)C(=O)OCC(=O)O	CS(=O)(=O)[CH]C(=O)OCC(=O)O + [OH]	4.043
acetoxy	CC(=O)OC(O)C(=O)OCC(=O)O	CC(=O)O[CH]C(=O)OCC(=O)O + [OH]	4.151
nitro	O=C(O)COC(=O)C(O)[N+](=O)[O-]	O=C(O)COC(=O)[CH][N+](=O)[O-] + [OH]	4.195